Vibrations, calculated (gas phase, harmonic):

NC[C@@H](O)[C@H](O)COc1ccccc1, C10H15NO3

Harmonic vibrations (cm^-1): 30, 36, 53, 119, 120, 161, 211, 244, 247, 272, 316, 327, 393, 410, 420, 472, 504, 514, 543, 594, 618, 623, 666, 702, 765, 829, 834, 855, 887, 900, 947, 974, 980, 997, 1014, 1044, 1062, 1078, 1082, 1102, 1107, 1127, 1161, 1171, 1195, 1210, 1238, 1282, 1286, 1294, 1327, 1331, 1353, 1359, 1377, 1416, 1428, 1445, 1468, 1493, 1499, 1520, 1537, 1639, 1653, 1664, 3009, 3019, 3039, 3063, 3080, 3099, 3184, 3191, 3201, 3212, 3222, 3514, 3601, 3723, 3791
Zero-point energy: 648.8 kJ/mol
Entropy at 298.15 K (vibrations below 60 cm^-1 counted as 60): 483.5 J/(mol K)
Rotational constants (GHz): 1.485, 0.339, 0.292

NC[C@@H](O)C(O)O, C3H9NO3

Harmonic vibrations (cm^-1): 106, 172, 255, 272, 293, 312, 349, 424, 467, 480, 593, 762, 812, 839, 897, 974, 1002, 1057, 1101, 1122, 1125, 1200, 1240, 1276, 1330, 1366, 1396, 1408, 1432, 1458, 1503, 1528, 1650, 3028, 3054, 3080, 3121, 3507, 3521, 3595, 3784, 3840
Zero-point energy: 363.3 kJ/mol
Entropy at 298.15 K (vibrations below 60 cm^-1 counted as 60): 354.2 J/(mol K)
Rotational constants (GHz): 3.206, 2.292, 2.038

NC[C@@H](O)[C@@H](O)c1ccc(Cl)cc1, C9H12ClNO2

Harmonic vibrations (cm^-1): 46, 46, 84, 114, 146, 188, 244, 266, 290, 302, 320, 336, 412, 419, 481, 504, 506, 556, 633, 639, 694, 699, 745, 818, 841, 847, 864, 902, 965, 966, 990, 1024, 1035, 1079, 1113, 1119, 1134, 1141, 1179, 1193, 1227, 1251, 1296, 1314, 1322, 1330, 1355, 1381, 1399, 1432, 1445, 1463, 1510, 1533, 1622, 1649, 1661, 2985, 3006, 3038, 3106, 3173, 3205, 3212, 3220, 3516, 3606, 3688, 3782
Zero-point energy: 536.0 kJ/mol
Entropy at 298.15 K (vibrations below 60 cm^-1 counted as 60): 466.9 J/(mol K)
Rotational constants (GHz): 1.555, 0.315, 0.300

NCC[C@@H](O)[C@@H](O)CO, C5H13NO3

Harmonic vibrations (cm^-1): 80, 99, 133, 185, 240, 261, 269, 304, 354, 394, 430, 439, 468, 508, 551, 725, 777, 871, 878, 900, 950, 980, 1022, 1053, 1072, 1083, 1118, 1133, 1143, 1201, 1236, 1269, 1281, 1323, 1330, 1353, 1386, 1393, 1404, 1435, 1447, 1448, 1479, 1509, 1524, 1533, 1656, 3008, 3022, 3030, 3041, 3064, 3082, 3089, 3098, 3373, 3495, 3578, 3766, 3792
Zero-point energy: 514.8 kJ/mol
Entropy at 298.15 K (vibrations below 60 cm^-1 counted as 60): 404.5 J/(mol K)
Rotational constants (GHz): 2.058, 1.186, 0.988

NCC[C@@H](O)[C@H](O)CO, C5H13NO3

Harmonic vibrations (cm^-1): 73, 131, 160, 171, 217, 254, 279, 287, 323, 350, 403, 454, 550, 651, 690, 736, 790, 827, 867, 893, 940, 954, 990, 1034, 1061, 1092, 1108, 1143, 1153, 1201, 1233, 1263, 1304, 1313, 1353, 1371, 1388, 1390, 1401, 1424, 1433, 1461, 1491, 1506, 1511, 1516, 1639, 2970, 2982, 3042, 3043, 3052, 3086, 3103, 3110, 3408, 3511, 3601, 3704, 3772
Zero-point energy: 515.4 kJ/mol
Entropy at 298.15 K (vibrations below 60 cm^-1 counted as 60): 401.1 J/(mol K)
Rotational constants (GHz): 2.720, 1.081, 1.030

NCC[C@@H](O)[C@H](O)Cl, C4H10ClNO2

Harmonic vibrations (cm^-1): 88, 133, 178, 212, 252, 296, 336, 354, 384, 412, 468, 541, 573, 711, 785, 846, 904, 939, 975, 1047, 1093, 1109, 1131, 1150, 1186, 1260, 1291, 1314, 1323, 1351, 1373, 1408, 1435, 1439, 1484, 1536, 1549, 1658, 3027, 3047, 3062, 3090, 3103, 3127, 3330, 3500, 3584, 3789
Zero-point energy: 401.8 kJ/mol
Entropy at 298.15 K (vibrations below 60 cm^-1 counted as 60): 383.7 J/(mol K)
Rotational constants (GHz): 1.985, 1.347, 1.131